Tautomers, computed (isolated molecules, 298.15 K, from a machine-learned potential, ±0.02 eV)

{"tautomer_a": "COC(O)C(=O)OCOC(C)=O", "tautomer_b": "COC(O)=C(O)OCOC(C)=O", "delta_h_a_to_b_ev": 1.100, "delta_g_a_to_b_ev": 1.111}
{"tautomer_a": "COC(O)C(=O)OCOC(C)=O", "tautomer_b": "C=C(O)OCOC(O)C(=O)OC", "delta_h_a_to_b_ev": 0.948, "delta_g_a_to_b_ev": 0.982}
{"tautomer_a": "COC(O)C(=O)OCOC(C)=O", "tautomer_b": "COC(=O)C(O)OCOC(C)=O", "delta_h_a_to_b_ev": -0.133, "delta_g_a_to_b_ev": -0.129}
{"tautomer_a": "COC(O)C(=O)OCOC(C)=O", "tautomer_b": "C=C(O)OCOC(=O)C(O)OC", "delta_h_a_to_b_ev": 1.109, "delta_g_a_to_b_ev": 1.165}
{"tautomer_a": "COC(O)C(=O)OCS", "tautomer_b": "COC(=O)C(O)OCS", "delta_h_a_to_b_ev": 0.021, "delta_g_a_to_b_ev": 0.018}
{"tautomer_a": "COC(O)C(=O)OCS", "tautomer_b": "COC(O)=C(O)OCS", "delta_h_a_to_b_ev": 1.354, "delta_g_a_to_b_ev": 1.323}
{"tautomer_a": "COC(O)C(=O)OCSC", "tautomer_b": "COC(=O)C(O)OCSC", "delta_h_a_to_b_ev": -0.137, "delta_g_a_to_b_ev": -0.126}
{"tautomer_a": "COC(O)C(=O)OCSC", "tautomer_b": "COC(O)=C(O)OCSC", "delta_h_a_to_b_ev": 1.202, "delta_g_a_to_b_ev": 1.195}
{"tautomer_a": "COC(O)C(=O)OCc1ccccc1", "tautomer_b": "COC(=O)C(O)OCc1ccccc1", "delta_h_a_to_b_ev": -0.038, "delta_g_a_to_b_ev": -0.040}
{"tautomer_a": "COC(O)C(=O)OCc1ccccc1", "tautomer_b": "COC(O)=C(O)OCc1ccccc1", "delta_h_a_to_b_ev": 1.303, "delta_g_a_to_b_ev": 1.283}